**Calculated conformers (isolated molecules, atoms numbered as in the SMILES, hydrogens last, ±0.004 eV)**

COc1cc(CP(C)C)ccc1N

conformer,shape,relative energy (eV)
1,C1-O2-C3-C4 1°; C4-C5-C6-P7 -69°; C5-C6-P7-C8 -68°; C11-C12-N13-H28 -160°,0.000
2,C1-O2-C3-C4 -1°; C4-C5-C6-P7 89°; C5-C6-P7-C8 51°; C11-C12-N13-H28 -160°,0.001
3,C1-O2-C3-C4 0°; C4-C5-C6-P7 -89°; C5-C6-P7-C8 50°; C11-C12-N13-H28 -161°,0.004
4,C1-O2-C3-C4 -2°; C4-C5-C6-P7 102°; C5-C6-P7-C8 -69°; C11-C12-N13-H28 -160°,0.022
5,C1-O2-C3-C4 -89°; C4-C5-C6-P7 89°; C5-C6-P7-C8 51°; C11-C12-N13-H28 -156°,0.082

O=C(O)C/C=C/C=C/C=C/c1ccncc1

conformer,shape,relative energy (eV)
1,O1-C2-O3-H17 0°; O1-C2-C4-C5 -12°; C2-C4-C5-C6 -134°; C5-C6-C7-C8 179°; C7-C8-C9-C10 179°,0.000
2,O1-C2-O3-H17 -1°; O1-C2-C4-C5 -13°; C2-C4-C5-C6 -135°; C5-C6-C7-C8 178°; C7-C8-C9-C10 178°,0.003
3,O1-C2-O3-H17 0°; O1-C2-C4-C5 121°; C2-C4-C5-C6 -117°; C5-C6-C7-C8 180°; C7-C8-C9-C10 -179°,0.014
4,O1-C2-O3-H17 -1°; O1-C2-C4-C5 -28°; C2-C4-C5-C6 4°; C5-C6-C7-C8 -180°; C7-C8-C9-C10 -179°,0.069
5,O1-C2-O3-H17 0°; O1-C2-C4-C5 -9°; C2-C4-C5-C6 -128°; C5-C6-C7-C8 -27°; C7-C8-C9-C10 180°,0.129

O=C(O)C/C=C/C=C/C=C\c1ccncc1

conformer,shape,relative energy (eV)
1,O1-C2-O3-H17 -1°; O1-C2-C4-C5 -16°; C2-C4-C5-C6 -134°; C5-C6-C7-C8 179°; C7-C8-C9-C10 -178°,0.000
2,O1-C2-O3-H17 0°; O1-C2-C4-C5 14°; C2-C4-C5-C6 130°; C5-C6-C7-C8 179°; C7-C8-C9-C10 -178°,0.000
3,O1-C2-O3-H17 -1°; O1-C2-C4-C5 70°; C2-C4-C5-C6 122°; C5-C6-C7-C8 -180°; C7-C8-C9-C10 177°,0.023
4,O1-C2-O3-H17 1°; O1-C2-C4-C5 37°; C2-C4-C5-C6 3°; C5-C6-C7-C8 -180°; C7-C8-C9-C10 176°,0.069
5,O1-C2-O3-H17 -1°; O1-C2-C4-C5 -43°; C2-C4-C5-C6 5°; C5-C6-C7-C8 -180°; C7-C8-C9-C10 177°,0.072